Calculated reaction enthalpies from bond strengths (gas phase, 298.15 K, bond dissociation enthalpies in kJ/mol, from a machine-learned potential, ±1.9 kJ/mol):

Cc1n[nH]c(C)n1 + hydrogen fluoride (F) → fluoromethane (CF) + Cc1ncn[nH]1; broken C-C in Cc1n[nH]c(C)n1 469.3, F-H in hydrogen fluoride (F) 570.3; formed C-F in fluoromethane (CF) 461.5, C-H in Cc1ncn[nH]1 496.1; ΔH 1039.6 - 957.6 = 82.0 kJ/mol